# Electron affinities of radicals, computed (gas phase, 298.15 K, ±0.03 eV)

radical: anion | electron affinity (eV)
[CH2]C(=O)NCCc1cccc(C(C)(C)C)c1: [CH2-]C(=O)NCCc1cccc(C(C)(C)C)c1 | 1.816
O=C1OC(F)C[C]1C1CC1: O=C1OC(F)C[C-]1C1CC1 | 1.877
CC(=O)[N]CCc1cccc(C(C)(C)C)c1: CC(=O)[N-]CCc1cccc(C(C)(C)C)c1 | 2.821